**Computed enthalpies of isomers (isolated molecules, 298.15 K, ±1 kJ/mol)**

C11H15NOS

{"isomer": "c1cc2c([nH]1)[C@@H]1SCCC[C@@H]1OCC2", "relative_enthalpy_kj_per_mol": 12}
{"isomer": "c1cc2c([nH]1)[C@@H]1SCCC[C@H]1OCC2", "relative_enthalpy_kj_per_mol": 0}

C11H18FN8O2P

{"isomer": "CP(C)N[C@@H](c1ccc[nH]1)N(N)[C@H](O)[C@@H](F)c1nnn(C=O)n1", "relative_enthalpy_kj_per_mol": 18}
{"isomer": "CP(C)N[C@@H](c1ccc[nH]1)N(N)[C@@H](O)[C@H](F)c1nnn(C=O)n1", "relative_enthalpy_kj_per_mol": 11}
{"isomer": "CP(C)N[C@@H](c1ccc[nH]1)N(N)[C@H](O)[C@H](F)c1nnn(C=O)n1", "relative_enthalpy_kj_per_mol": 4}
{"isomer": "CP(C)N[C@@H](c1ccc[nH]1)N(N)[C@@H](O)[C@@H](F)c1nnn(C=O)n1", "relative_enthalpy_kj_per_mol": 0}

C6H9N5O4

{"isomer": "CO/N=C(/NN)c1nnc(OC(C)=O)o1", "relative_enthalpy_kj_per_mol": 10}
{"isomer": "CO/N=C(\\NN)c1nnc(OC(C)=O)o1", "relative_enthalpy_kj_per_mol": 0}